Enthalpies of isomers, calculated (gas phase, 298.15 K):

C8H16N2O3 (±0.6 kcal/mol)

| isomer | relative enthalpy (kcal/mol) |
| --- | --- |
| CC(C)(C)N1CCO[C@@H]([N+](=O)[O-])C1 | 105.2 |
| COCCNC(=O)[C@@H](N)CC(C)=O | 29.1 |
| COC(=O)[C@@H](N)C(=O)NCC(C)C | 13.5 |
| CC(=O)OCNC(=O)[C@@H](N)C(C)C | 6.7 |
| CC(=O)O[C@@H](N)C(=O)NCC(C)C | 5.9 |
| CC(C)(C)[C@@H](N)C(=O)NCC(=O)O | 1.9 |
| CC(C)[C@@H](N)C(=O)NCCC(=O)O | 1.4 |
| CC(C)CNC(=O)[C@@H](N)CC(=O)O | 0.0 |

C9H18N2O (±0.2 kcal/mol)

| isomer | relative enthalpy (kcal/mol) |
| --- | --- |
| CN(/C=C\C(C)(C)C)CC(N)=O | 6.0 |
| CN(/C=C/C(C)(C)C)CC(N)=O | 0.0 |

C6H9BrO2 (±0.4 kcal/mol)

| isomer | relative enthalpy (kcal/mol) |
| --- | --- |
| C=C[C@@H](OC)O/C=C\Br | 39.3 |
| COCC(=O)/C=C/CBr | 22.1 |
| O=C(/C=C/CCO)CBr | 11.1 |
| O=C(/C=C/CBr)CCO | 7.8 |
| CCCC(=O)C(=O)CBr | 0.0 |

C10H8N4O4 (±0.8 kcal/mol)

| isomer | relative enthalpy (kcal/mol) |
| --- | --- |
| NNc1cc(C(=O)O)c2ncccc2c1[N+](=O)[O-] | 61.6 |
| C=Cc1nn(C(=O)O)cc1Oc1nnccc1O | 40.0 |
| Cc1ncc(C(N)=O)c(C(=O)Oc2ncco2)n1 | 0.0 |